## Effects of one substituent, computed (gas phase, 298.15 K, machine-learned potential, ±2 kJ/mol)

### Bond dissociation enthalpy

| substituent | molecule | product | bond dissociation enthalpy (kJ/mol) |
| --- | --- | --- | --- |
| bromo | BrCCCCCC1CC1 | BrC[CH]CCCC1CC1 + [H] | 400.2 |
| mercapto | SCCCCCC1CC1 | SC[CH]CCCC1CC1 + [H] | 408.3 |
| methylthio | CSCCCCCC1CC1 | CSC[CH]CCCC1CC1 + [H] | 408.6 |
| chloro | ClCCCCCC1CC1 | ClC[CH]CCCC1CC1 + [H] | 409.7 |
| dimethylamino | CN(C)CCCCCC1CC1 | CN(C)C[CH]CCCC1CC1 + [H] | 411.6 |
| ethyl | CCCCCCCC1CC1 | CCC[CH]CCCC1CC1 + [H] | 411.6 |
| H | CCCCCC1CC1 | C[CH]CCCC1CC1 + [H] | 412.8 |
| carbamoyl | NC(=O)CCCCCC1CC1 | NC(=O)C[CH]CCCC1CC1 + [H] | 412.9 |
| acetamido | CC(=O)NCCCCCC1CC1 | CC(=O)NC[CH]CCCC1CC1 + [H] | 413.1 |
| benzyl | c1ccc(CCCCCCC2CC2)cc1 | [CH](CCCC1CC1)CCc1ccccc1 + [H] | 414.3 |
| vinyl | C=CCCCCCC1CC1 | C=CC[CH]CCCC1CC1 + [H] | 414.9 |
| acetyl | CC(=O)CCCCCC1CC1 | CC(=O)C[CH]CCCC1CC1 + [H] | 415.5 |
| amino | NCCCCCC1CC1 | NC[CH]CCCC1CC1 + [H] | 415.5 |
| hydroxymethyl | OCCCCCCC1CC1 | OCC[CH]CCCC1CC1 + [H] | 416.0 |
| nitro | O=[N+]([O-])CCCCCC1CC1 | O=[N+]([O-])C[CH]CCCC1CC1 + [H] | 416.4 |
| carboxy | O=C(O)CCCCCC1CC1 | O=C(O)C[CH]CCCC1CC1 + [H] | 416.5 |
| formyl | O=CCCCCCC1CC1 | O=CC[CH]CCCC1CC1 + [H] | 416.8 |
| acetoxy | CC(=O)OCCCCCC1CC1 | CC(=O)OC[CH]CCCC1CC1 + [H] | 417.1 |
| methoxycarbonyl | COC(=O)CCCCCC1CC1 | COC(=O)C[CH]CCCC1CC1 + [H] | 418.3 |
| methoxy | COCCCCCC1CC1 | COC[CH]CCCC1CC1 + [H] | 418.9 |

### Proton affinity

| substituent | molecule | product | proton affinity (kJ/mol) |
| --- | --- | --- | --- |
| nitro | CC(=O)OCOC(=O)C(N)[N+](=O)[O-] | CC(=O)OCOC(=[OH+])C(N)[N+](=O)[O-] | 826.1 |
| cyano | CC(=O)OCOC(=O)C(N)C#N | CC(=O)OCOC(=[OH+])C(N)C#N | 829.0 |
| chloro | CC(=O)OCOC(=O)C(N)Cl | CC(=O)OCOC(=[OH+])C(N)Cl | 834.3 |
| fluoro | CC(=O)OCOC(=O)C(N)F | CC(=O)OCOC(=[OH+])C(N)F | 836.8 |
| trifluoromethyl | CC(=O)OCOC(=O)C(N)C(F)(F)F | CC(=O)OCOC(=[OH+])C(N)C(F)(F)F | 840.9 |
| carboxy | CC(=O)OCOC(=O)C(N)C(=O)O | CC(=O)OCOC(=[OH+])C(N)C(=O)O | 849.3 |
| H | CC(=O)OCOC(=O)CN | CC(=O)OCOC(=[OH+])CN | 853.2 |
| hydroxy | CC(=O)OCOC(=O)C(N)O | CC(=O)OCOC(=[OH+])C(N)O | 853.7 |
| mercapto | CC(=O)OCOC(=O)C(N)S | CC(=O)OCOC(=[OH+])C(N)S | 858.9 |
| acetyl | CC(=O)OCOC(=O)C(N)C(C)=O | CC(=O)OCOC(=[OH+])C(N)C(C)=O | 862.7 |
| dimethylamino | CC(=O)OCOC(=O)C(N)N(C)C | CC(=O)OCOC(=[OH+])C(N)N(C)C | 867.6 |
| methoxy | COC(N)C(=O)OCOC(C)=O | COC(N)C(=[OH+])OCOC(C)=O | 869.8 |
| methyl | CC(=O)OCOC(=O)C(C)N | CC(=O)OCOC(=[OH+])C(C)N | 870.4 |
| acetoxy | CC(=O)OCOC(=O)C(N)OC(C)=O | CC(=O)OCOC(=[OH+])C(N)OC(C)=O | 870.7 |
| ethynyl | C#CC(N)C(=O)OCOC(C)=O | C#CC(N)C(=[OH+])OCOC(C)=O | 871.1 |
| methoxycarbonyl | COC(=O)C(N)C(=O)OCOC(C)=O | COC(=O)C(N)C(=[OH+])OCOC(C)=O | 872.4 |
| vinyl | C=CC(N)C(=O)OCOC(C)=O | C=CC(N)C(=[OH+])OCOC(C)=O | 883.0 |
| isopropyl | CC(=O)OCOC(=O)C(N)C(C)C | CC(=O)OCOC(=[OH+])C(N)C(C)C | 894.2 |
| cyclopropyl | CC(=O)OCOC(=O)C(N)C1CC1 | CC(=O)OCOC(=[OH+])C(N)C1CC1 | 895.1 |
| phenyl | CC(=O)OCOC(=O)C(N)c1ccccc1 | CC(=O)OCOC(=[OH+])C(N)c1ccccc1 | 898.8 |